Enthalpies of isomers, computed (isolated molecules, 298.15 K)

**C9H14N2Si (±0.5 kcal/mol)**

isomer: enthalpy above the lowest of these (kcal/mol)
C#CCc1cc([Si](C)(C)C)[nH]n1: 34.0
CC#Cc1cc([Si](C)(C)C)[nH]n1: 29.3
C/N=C(\C[SiH3])c1ccc(N)cc1: 21.8
C=Cc1ccnc([Si](C)(C)C)n1: 1.1
C=Cc1nccc([Si](C)(C)C)n1: 0.0

**C11H16N2O2 (±0.7 kcal/mol)**

c1cc(O[C@@]23CCCC[C@H]2CCN3)no1: 49.1
COc1ccc(C=O)c(N(C)C)c1CN: 46.1
CC(C)COc1nncc2c1CCOC2: 45.8
COC(=O)CNc1cccc(N(C)C)c1: 24.2
N[C@@H](CCO)C(=O)NCc1ccccc1: 5.4
CC(=O)N[C@@H](CO)Cc1ccc(N)cc1: 0.0

**C8H16BNO2 (±0.2 kcal/mol)**

C[C@@H]1CC[C@]2(B(O)O)NC[C@H]2C1: 17.4
C[C@@H]1CC[C@]2(B(O)O)NC[C@@H]2C1: 3.7
C[C@@H]1CC[C@@]2(B(O)O)NC[C@H]2C1: 0.0